Isomers (calculated, gas phase, 298.15 K):

C15H20ClN3O4S (±4 kJ/mol)

{"isomer": "CO/C(=N/O)[C@]1(C=O)SCC[C@@H]2O[C@H]([C@H](C)c3cc(Cl)[nH]n3)C[C@@H]21", "relative_enthalpy_kj_per_mol": 412.0}
{"isomer": "O=C(N[C@H]1CCC[C@@H](NO)[C@H]2CCOC[C@@H]21)C(=O)c1nc(Cl)cs1", "relative_enthalpy_kj_per_mol": 320.9}
{"isomer": "CC(=O)Nc1c(Cl)cccc1C(=O)N[C@H]1CCC[C@@H](S(N)(=O)=O)C1", "relative_enthalpy_kj_per_mol": 0.0}

C15H20O (±1.1 kJ/mol)

{"isomer": "COC[C@H]1CCC=C[C@H]1c1ccc(C)cc1", "relative_enthalpy_kj_per_mol": 1.9}
{"isomer": "COC[C@H]1CCC=C[C@@H]1c1ccc(C)cc1", "relative_enthalpy_kj_per_mol": 0.0}

C10H19F2N6OPS (±1.3 kJ/mol)

{"isomer": "CN(c1cc(NCF)sn1)[C@]1(P(C)C)CO[C@](F)(NN)N1", "relative_enthalpy_kj_per_mol": 6.1}
{"isomer": "CN(c1cc(NCF)sn1)[C@]1(P(C)C)CO[C@@](F)(NN)N1", "relative_enthalpy_kj_per_mol": 0.0}

C12H16OS (±1 kJ/mol)

{"isomer": "CS[C@H]1C[C@@H](Cc2ccccc2)CO1", "relative_enthalpy_kj_per_mol": 1.2}
{"isomer": "CS[C@H]1C[C@H](Cc2ccccc2)CO1", "relative_enthalpy_kj_per_mol": 0.0}

C8H15NO (±0.8 kJ/mol)

{"isomer": "C/N=C(/CC1CCC1)OC", "relative_enthalpy_kj_per_mol": 15.4}
{"isomer": "C/N=C(\\CC1CCC1)OC", "relative_enthalpy_kj_per_mol": 0.0}

C11H22N2O (±1 kJ/mol)

{"isomer": "CN(C)[C@H]1CC[C@H](O)[C@H]2CCCN[C@H]21", "relative_enthalpy_kj_per_mol": 12.7}
{"isomer": "CN(C)[C@H]1CC[C@H](O)[C@@H]2CCCN[C@H]21", "relative_enthalpy_kj_per_mol": 12.6}
{"isomer": "CN(C)[C@H]1CC[C@H](O)[C@H]2CCCN[C@@H]21", "relative_enthalpy_kj_per_mol": 3.3}
{"isomer": "CN(C)[C@H]1CC[C@H](O)[C@@H]2CCCN[C@@H]21", "relative_enthalpy_kj_per_mol": 0.0}

C16H15N5S (±1.3 kJ/mol)

{"isomer": "Cc1ccc(/C=N\\c2c[nH]c(SCc3ccccc3)n2)nn1", "relative_enthalpy_kj_per_mol": 29.2}
{"isomer": "Cc1ccc(/C=N/c2c[nH]c(SCc3ccccc3)n2)nn1", "relative_enthalpy_kj_per_mol": 0.0}

C12H25ClO2Si (±1.1 kJ/mol)

{"isomer": "C[C@]1(CO)C[C@@H](Cl)[C@H]([Si](C)(C)CCCO)C1", "relative_enthalpy_kj_per_mol": 14.5}
{"isomer": "C[C@@]1(CO)C[C@H](Cl)[C@H]([Si](C)(C)CCCO)C1", "relative_enthalpy_kj_per_mol": 10.1}
{"isomer": "C[C@]1(CO)C[C@H](Cl)[C@@H]([Si](C)(C)CCCO)C1", "relative_enthalpy_kj_per_mol": 9.4}
{"isomer": "C[C@]1(CO)C[C@H](Cl)[C@H]([Si](C)(C)CCCO)C1", "relative_enthalpy_kj_per_mol": 0.0}